## Calculated electron affinities of radicals (gas phase, 298.15 K, machine-learned potential, ±0.02 eV)

radical,anion,electron affinity (eV)
C1CC2C[N]C2CN1,C1CC2C[N-]C2CN1,0.898
C1CC2CNC2C[N]1,C1CC2CNC2C[N-]1,0.949
[CH2]S(=O)(=O)OC=CCC(C)C,[CH2-]S(=O)(=O)OC=CCC(C)C,2.694